## Computed electron affinities of radicals (gas phase, 298.15 K, ±2 kJ/mol)

radical: anion; electron affinity (kJ/mol)
O=C[CH]OC(=O)C(O)S: O=C[CH-]OC(=O)C(O)S; 231
O=CCOC(=O)[C](O)S: O=CCOC(=O)[C-](O)S; 184
O=CCOC(=O)C(O)[S]: O=CCOC(=O)C(O)[S-]; 295
NC(CO)OP([O])(=O)O: NC(CO)OP(=O)([O-])O; 449
NC(O)COP([O])(=O)O: NC(O)COP(=O)([O-])O; 442